Conformers, computed (isolated molecules, atoms numbered as in the SMILES, hydrogens last, ±0.4 kJ/mol)

N#CC[C@@H]1C[C@@H]1/C=C\c1ccc(C#N)cc1

conformer,shape,energy above the lowest (kJ/mol)
1,C2-C3-C4-C5 151°; C5-C6-C7-C8 168°; C7-C8-C9-C10 -140°,0.00
2,C2-C3-C4-C5 -86°; C5-C6-C7-C8 168°; C7-C8-C9-C10 -146°,4.08
3,C2-C3-C4-C5 152°; C5-C6-C7-C8 44°; C7-C8-C9-C10 -146°,4.41
4,C2-C3-C4-C5 146°; C5-C6-C7-C8 -179°; C7-C8-C9-C10 113°,6.33
5,C2-C3-C4-C5 -80°; C5-C6-C7-C8 46°; C7-C8-C9-C10 35°,7.73

N#CC[C@@H]1C[C@H]1/C=C/c1ccc(C#N)cc1

conformer,shape,energy above the lowest (kJ/mol)
1,C2-C3-C4-C5 35°; C5-C6-C7-C8 -17°; C7-C8-C9-C10 165°,0.00
2,C2-C3-C4-C5 36°; C5-C6-C7-C8 -15°; C7-C8-C9-C10 4°,0.29
3,C2-C3-C4-C5 151°; C5-C6-C7-C8 -19°; C7-C8-C9-C10 -7°,0.87
4,C2-C3-C4-C5 155°; C5-C6-C7-C8 101°; C7-C8-C9-C10 17°,1.75
5,C2-C3-C4-C5 -82°; C5-C6-C7-C8 -18°; C7-C8-C9-C10 171°,2.41

CC[C@@]1(C)CCO[C@@H]2CSCS[C@@H](OC)C[C@@H]21

conformer,shape,energy above the lowest (kJ/mol)
1,C1-C2-C3-C4 72°; S12-C13-O14-C15 -67°; C2 on C3 axial; C4 on C3 equatorial; C9 on C8 equatorial; C16 on C17 axial,0.00
2,C1-C2-C3-C4 -57°; S12-C13-O14-C15 -68°; C2 on C3 axial; C4 on C3 equatorial; C9 on C8 equatorial; C16 on C17 axial,4.78
3,C1-C2-C3-C4 171°; S12-C13-O14-C15 -68°; C2 on C3 axial; C4 on C3 equatorial; C9 on C8 equatorial; C16 on C17 axial,23.68

CC[C@@]1(C)CCO[C@@H]2CSCS[C@H](OC)C[C@@H]21

conformer,shape,energy above the lowest (kJ/mol)
1,C1-C2-C3-C4 168°; S12-C13-O14-C15 68°,0.00
2,C1-C2-C3-C4 -70°; S12-C13-O14-C15 68°,5.16
3,C1-C2-C3-C4 171°; S12-C13-O14-C15 75°,10.61
4,C1-C2-C3-C4 29°; S12-C13-O14-C15 68°,15.52
5,C1-C2-C3-C4 -51°; S12-C13-O14-C15 74°,18.19

O=C(C[C@@H]1CO1)OC[C@@H]1CO1

conformer,shape,energy above the lowest (kJ/mol)
1,O1-C2-C3-C4 -74°; C2-C3-C4-C5 36°; O1-C2-O7-C8 5°; C2-O7-C8-C9 83°; O7-C8-C9-C10 -102°,0.00
2,O1-C2-C3-C4 23°; C2-C3-C4-C5 151°; O1-C2-O7-C8 0°; C2-O7-C8-C9 78°; O7-C8-C9-C10 145°,0.08
3,O1-C2-C3-C4 3°; C2-C3-C4-C5 -94°; O1-C2-O7-C8 1°; C2-O7-C8-C9 79°; O7-C8-C9-C10 145°,0.23
4,O1-C2-C3-C4 3°; C2-C3-C4-C5 -94°; O1-C2-O7-C8 2°; C2-O7-C8-C9 86°; O7-C8-C9-C10 -101°,0.69
5,O1-C2-C3-C4 2°; C2-C3-C4-C5 -93°; O1-C2-O7-C8 -1°; C2-O7-C8-C9 -178°; O7-C8-C9-C10 152°,1.09

O=C(C[C@@H]1CO1)OC[C@H]1CO1

conformer,shape,energy above the lowest (kJ/mol)
1,O1-C2-C3-C4 0°; C2-C3-C4-C5 -95°; O1-C2-O7-C8 1°; C2-O7-C8-C9 179°; O7-C8-C9-C10 -150°,0.00
2,O1-C2-C3-C4 -20°; C2-C3-C4-C5 -98°; O1-C2-O7-C8 -1°; C2-O7-C8-C9 172°; O7-C8-C9-C10 -151°,0.41
3,O1-C2-C3-C4 -73°; C2-C3-C4-C5 36°; O1-C2-O7-C8 3°; C2-O7-C8-C9 78°; O7-C8-C9-C10 86°,0.55
4,O1-C2-C3-C4 -71°; C2-C3-C4-C5 34°; O1-C2-O7-C8 2°; C2-O7-C8-C9 -79°; O7-C8-C9-C10 -147°,0.63
5,O1-C2-C3-C4 0°; C2-C3-C4-C5 -94°; O1-C2-O7-C8 -2°; C2-O7-C8-C9 79°; O7-C8-C9-C10 87°,1.10